**Geometry (calculated, isolated molecules, Å, at the energy minimum)**

O=[N+]([O-])[C@H]1CCC[C@H](C(F)(F)F)N1, C6H9F3N2O2:

22
C6H9F3N2O2
O 2.768 -1.773 0.524
N 1.894 -1.400 -0.239
O 2.070 -1.035 -1.390
C 0.428 -1.435 0.298
C 0.403 -0.721 1.637
C 0.526 0.784 1.448
C -0.556 1.278 0.496
C -0.450 0.542 -0.831
C -1.593 0.913 -1.753
F -1.540 0.205 -2.890
F -1.524 2.206 -2.085
F -2.792 0.701 -1.211
N -0.496 -0.901 -0.628
H 0.261 -2.504 0.416
H -0.554 -0.960 2.102
H 1.196 -1.117 2.265
H 1.514 1.030 1.050
H 0.439 1.286 2.410
H -0.464 2.348 0.319
H -1.539 1.088 0.928
H 0.462 0.853 -1.354
H -0.453 -1.388 -1.512

Rotational constants (GHz): 1.473, 0.530, 0.462

O=[N+]([O-])[C@H]1CCC[C@@H](C(F)(F)F)N1, C6H9F3N2O2:

22
C6H9F3N2O2
O -0.687 -0.550 3.249
N -1.231 0.208 2.462
O -1.995 1.108 2.759
C -0.968 -0.052 0.993
C -1.342 1.134 0.136
C -0.990 0.815 -1.314
C 0.478 0.428 -1.438
C 0.783 -0.727 -0.495
C 2.252 -1.095 -0.528
F 2.591 -1.548 -1.740
F 2.521 -2.069 0.353
F 3.051 -0.069 -0.244
N 0.433 -0.367 0.871
H -1.626 -0.905 0.773
H -0.780 2.001 0.481
H -2.402 1.349 0.248
H -1.617 -0.008 -1.670
H -1.209 1.675 -1.945
H 1.109 1.274 -1.164
H 0.719 0.138 -2.459
H 0.250 -1.626 -0.842
H 0.662 -1.115 1.514

Rotational constants (GHz): 1.391, 0.505, 0.407

O=[N+]([O-])[C@H]1CCC[C@@H](CO)N1, C6H12N2O3:

23
C6H12N2O3
O 0.368 -2.386 2.064
N -0.182 -1.347 2.394
O -0.619 -1.095 3.504
C -0.261 -0.256 1.365
C 1.039 0.537 1.425
C 1.021 1.605 0.334
C 0.721 0.989 -1.030
C -0.564 0.172 -0.972
C -0.883 -0.535 -2.274
O -2.109 -1.226 -2.203
N -0.526 -0.854 0.081
H -1.109 0.358 1.664
H 1.866 -0.158 1.260
H 1.159 0.982 2.413
H 1.976 2.129 0.319
H 0.254 2.347 0.570
H 0.632 1.770 -1.787
H 1.545 0.335 -1.331
H -1.403 0.834 -0.734
H -0.965 0.190 -3.083
H -0.059 -1.219 -2.519
H -2.124 -1.655 -1.341
H 0.222 -1.515 -0.118

Rotational constants (GHz): 1.612, 0.779, 0.584